Computed vibrations of CCc1ccc(/N=C/[C@@H]2CC[C@H]3OCNC[C@@H]3C2)cc1, C17H24N2O (isolated molecules, harmonic):

Vibrational wavenumbers, cm⁻¹: 20, 30, 34, 39, 87, 99, 133, 142, 144, 216, 228, 242, 258, 285, 337, 353, 362, 384, 404, 416, 418, 441, 457, 487, 512, 524, 547, 570, 640, 649, 688, 749, 773, 790, 791, 811, 840, 848, 854, 864, 875, 916, 948, 957, 972, 979, 981, 985, 997, 1017, 1035, 1044, 1067, 1069, 1072, 1093, 1102, 1122, 1128, 1132, 1150, 1174, 1188, 1189, 1202, 1235, 1244, 1249, 1267, 1273, 1276, 1293, 1305, 1318, 1331, 1341, 1344, 1351, 1358, 1362, 1368, 1384, 1391, 1405, 1411, 1412, 1415, 1420, 1447, 1484, 1491, 1494, 1496, 1502, 1504, 1505, 1507, 1513, 1546, 1618, 1659, 1705, 2930, 2986, 2998, 3006, 3009, 3022, 3024, 3036, 3037, 3038, 3041, 3075, 3081, 3082, 3089, 3095, 3117, 3118, 3135, 3168, 3168, 3188, 3199, 3521
Zero-point energy: 243.4 kcal/mol
Entropy at 298.15 K (vibrations below 60 cm^-1 counted as 60): 573.1 J/(mol K)
Rotational constants (GHz): 1.212, 0.102, 0.099